## Geometry, computed (gas phase, Å, at the energy minimum)

### NNc1cnc2nnccc2c1, C7H7N5

Rotational constants (GHz): 2.512, 0.626, 0.503

19
C7H7N5
H -1.4750 -0.3951 -2.6399
N -1.8425 -2.0012 1.3616
N 0.4650 1.3048 -2.3422
H -0.2241 -1.4154 4.1035
N -1.4761 -2.0658 2.6123
C 0.0017 0.4990 -1.3237
H 1.0581 0.1729 2.6561
H 1.3009 1.1576 0.2575
C 0.4858 0.5137 -0.0418
C -1.1987 -1.1618 0.5144
H 0.2865 0.9729 -3.2745
N -1.6686 -1.1742 -0.7706
N 1.7133 1.9375 -2.2454
C -0.1279 -0.3341 0.9121
H 2.3847 1.3223 -1.7962
C -0.4522 -1.2936 3.0547
C -1.0919 -0.3818 -1.6233
C 0.2475 -0.4236 2.2598
H 1.6132 2.7659 -1.6744

### COS(=O)(=O)OCN(C)C, C4H11NO4S

Rotational constants (GHz): 2.003, 0.764, 0.661

21
C4H11NO4S
H 1.1253 0.3497 -2.9164
C -0.7973 -2.6481 1.0595
H -0.4288 -3.0898 1.9801
O 0.1027 0.2352 0.8859
H 0.0344 -2.3917 0.4061
C 0.6549 0.0605 -1.9788
H 1.0308 2.9992 -0.4086
H -1.4591 0.4235 -0.4936
N 0.2603 1.2559 -1.2543
H -0.2288 -0.5335 -2.2058
S -0.7854 -0.2941 2.0499
O -1.5718 -1.4709 1.3591
H -1.4822 -3.3190 0.5546
H 2.1347 1.6148 -0.3159
H 1.8612 2.4380 -1.8637
H -0.9191 1.9463 0.2886
C 1.3875 2.1182 -0.9377
O -1.7753 0.6636 2.3730
O 0.1008 -0.8244 3.0168
C -0.6053 1.0232 -0.1872
H 1.3606 -0.5569 -1.4117